Reaction enthalpies from bond strengths, calculated (gas phase, 298.15 K, bond dissociation enthalpies in kJ/mol, ±2 kJ/mol)

COC(=O)COC(=O)NCCO + Cl (hydrogen chloride) -> COC(=O)C(Cl)OC(=O)NCCO + [H][H] (hydrogen): ΔH 81 kJ/mol
  broken: C-H in COC(=O)COC(=O)NCCO 393, Cl-H in Cl (hydrogen chloride) 431
  formed: C-Cl in COC(=O)C(Cl)OC(=O)NCCO 308, H-H in [H][H] (hydrogen) 435